# Computed conformers (gas phase, atoms numbered as in the SMILES, hydrogens last, machine-learned potential, ±0.4 kJ/mol)

## NC[C@@H]1C[C@@H]1C(F)F

| conformer | shape | relative energy (kJ/mol) |
| --- | --- | --- |
| 1 | H9-N1-C2-C3 175°; N1-C2-C3-C4 157°; C4-C5-C6-F7 -149° | 0.0 |
| 2 | H9-N1-C2-C3 -55°; N1-C2-C3-C4 152°; C4-C5-C6-F7 -151° | 0.9 |
| 3 | H9-N1-C2-C3 58°; N1-C2-C3-C4 152°; C4-C5-C6-F7 -25° | 4.1 |
| 4 | H9-N1-C2-C3 54°; N1-C2-C3-C4 -85°; C4-C5-C6-F7 -151° | 4.5 |
| 5 | H9-N1-C2-C3 171°; N1-C2-C3-C4 150°; C4-C5-C6-F7 85° | 7.3 |

## NC[C@@H]1C[C@H]1C(F)F

| conformer | shape | relative energy (kJ/mol) |
| --- | --- | --- |
| 1 | H9-N1-C2-C3 64°; N1-C2-C3-C4 150°; C4-C5-C6-F7 -88° | 0.0 |
| 2 | H9-N1-C2-C3 64°; N1-C2-C3-C4 -86°; C4-C5-C6-F7 -86° | 0.8 |
| 3 | H9-N1-C2-C3 53°; N1-C2-C3-C4 -82°; C4-C5-C6-F7 153° | 0.9 |
| 4 | H9-N1-C2-C3 -65°; N1-C2-C3-C4 154°; C4-C5-C6-F7 33° | 1.5 |
| 5 | H9-N1-C2-C3 -62°; N1-C2-C3-C4 -79°; C4-C5-C6-F7 -88° | 4.3 |

## CC(C)(c1ncn[nH]1)[Si](C)(C)CNC(F)F

| conformer | shape | relative energy (kJ/mol) |
| --- | --- | --- |
| 1 | C1-C2-C4-N5 -56°; C1-C2-Si9-C10 -78°; C2-Si9-C12-N13 71°; Si9-C12-N13-C14 -176°; C12-N13-C14-F15 67°; hydrogen bond N13-H···N5 2.07 Å | 0.0 |
| 2 | C1-C2-C4-N5 -15°; C1-C2-Si9-C10 51°; C2-Si9-C12-N13 46°; Si9-C12-N13-C14 67°; C12-N13-C14-F15 179°; hydrogen bond N8-H···N13 2.25 Å | 7.2 |
| 3 | C1-C2-C4-N5 -146°; C1-C2-Si9-C10 -44°; C2-Si9-C12-N13 91°; Si9-C12-N13-C14 -177°; C12-N13-C14-F15 53°; hydrogen bond N13-H···N5 2.13 Å | 7.5 |
| 4 | C1-C2-C4-N5 175°; C1-C2-Si9-C10 -160°; C2-Si9-C12-N13 -63°; Si9-C12-N13-C14 175°; C12-N13-C14-F15 51° | 8.9 |
| 5 | C1-C2-C4-N5 -48°; C1-C2-Si9-C10 -49°; C2-Si9-C12-N13 -43°; Si9-C12-N13-C14 -79°; C12-N13-C14-F15 69°; hydrogen bond N13-H···N5 2.18 Å | 10.1 |

## Clc1ccc(/C=C/C=N/c2ccccc2)cc1

| conformer | shape | relative energy (kJ/mol) |
| --- | --- | --- |
| 1 | C4-C5-C6-C7 2°; C6-C7-C8-N9 -179°; C8-N9-C10-C11 43° | 0.0 |
| 2 | C4-C5-C6-C7 178°; C6-C7-C8-N9 -4°; C8-N9-C10-C11 -42° | 10.5 |

## Clc1ccc(/C=C/C=N\c2ccccc2)cc1

| conformer | shape | relative energy (kJ/mol) |
| --- | --- | --- |
| 1 | C4-C5-C6-C7 0°; C6-C7-C8-N9 -178°; C8-N9-C10-C11 -117° | 0.0 |
| 2 | C4-C5-C6-C7 -177°; C6-C7-C8-N9 -180°; C8-N9-C10-C11 107° | 0.2 |
| 3 | C4-C5-C6-C7 5°; C6-C7-C8-N9 -177°; C8-N9-C10-C11 62° | 0.2 |
| 4 | C4-C5-C6-C7 -3°; C6-C7-C8-N9 179°; C8-N9-C10-C11 -90° | 0.5 |
| 5 | C4-C5-C6-C7 1°; C6-C7-C8-N9 -15°; C8-N9-C10-C11 103° | 16.6 |

## Clc1ccc(/C=C\C=N/c2ccccc2)cc1

| conformer | shape | relative energy (kJ/mol) |
| --- | --- | --- |
| 1 | C4-C5-C6-C7 -34°; C6-C7-C8-N9 167°; C8-N9-C10-C11 125° | 0.0 |
| 2 | C4-C5-C6-C7 145°; C6-C7-C8-N9 169°; C8-N9-C10-C11 127° | 0.0 |
| 3 | C4-C5-C6-C7 135°; C6-C7-C8-N9 -51°; C8-N9-C10-C11 129° | 9.2 |